Isomers, computed (isolated molecules, 298.15 K)

**C12H28N2OSi (±1.1 kJ/mol)**

| isomer | enthalpy above the lowest of these (kJ/mol) |
| --- | --- |
| CN[C@]1(OC)CC[C@@](N)([Si](C)(C)C)[C@@H](C)C1 | 10.6 |
| CN[C@]1(OC)CC[C@](N)([Si](C)(C)C)[C@@H](C)C1 | 5.0 |
| CN[C@]1(OC)CC[C@@](N)([Si](C)(C)C)[C@H](C)C1 | 1.8 |
| CN[C@]1(OC)CC[C@](N)([Si](C)(C)C)[C@H](C)C1 | 0.0 |

**C15H14S (±3 kJ/mol)**

| isomer | enthalpy above the lowest of these (kJ/mol) |
| --- | --- |
| c1ccc(C[C@@H]2[C@H]3[C@H](c4cccs4)[C@@H]23)cc1 | 205.0 |
| C(=CCc1ccccc1)=CCc1cccs1 | 146.4 |
| C1=C(c2cccs2)C[C@H]1Cc1ccccc1 | 111.1 |
| C(/C=C/c1cccs1)=C\Cc1ccccc1 | 69.9 |
| C=C(/C=C/c1ccc(C)cc1)c1cccs1 | 62.4 |
| C1=C(c2ccccc2)[C@H](c2cccs2)CC1 | 18.1 |
| C1=C(c2cccs2)[C@H](c2ccccc2)CC1 | 13.4 |
| Cc1ccc(C(=S)Cc2ccccc2)cc1 | 0.0 |

**C12H13N3S (±1.1 kJ/mol)**

| isomer | enthalpy above the lowest of these (kJ/mol) |
| --- | --- |
| C(=N/[C@H]1CCCc2scnc21)/c1cc[nH]c1 | 12.3 |
| C(=N\[C@H]1CCCc2scnc21)/c1cc[nH]c1 | 0.0 |

**C9H14O3 (±0.9 kJ/mol)**

| isomer | enthalpy above the lowest of these (kJ/mol) |
| --- | --- |
| COC/C(O)=C\C(=O)CC1CC1 | 24.2 |
| COC/C(O)=C/C(=O)CC1CC1 | 0.0 |